# Computed proton affinities (isolated molecules, 298.15 K, machine-learned potential, ±2 kJ/mol)

## CN(C)C(=O)CC#N

ion formed: atom; proton affinity (kJ/mol)
CN(C)C(=[OH+])CC#N: O; 868.3
CN(C)C(=O)CC#[NH+]: N; 808.0

## CSC(C)(C)Cc1ccccc1

C[SH+]C(C)(C)Cc1ccccc1: S; 884.0

## O=C1CC(F)CCN1Cl

[OH+]=C1CC(F)CCN1Cl: O; 876.5

## NCc1c[nH]c2cc(Br)ccc12

[NH3+]Cc1c[nH]c2cc(Br)ccc12: N; 932.3

## NCC(O)C(=O)OCCc1ccccc1

[NH3+]CC(O)C(=O)OCCc1ccccc1: N; 965.2